Bond lengths and angles of NC(=O)[C@@H]1C=C(O)C1, computed (isolated molecules, atoms numbered as in the SMILES, hydrogens last):

bond: length (Å)
N1-C2: 1.359
C2=O3: 1.216
C2-C4: 1.512
C4-C5: 1.519
C5=C6: 1.343
C6-O7: 1.344
C6-C8: 1.498
C8-C4: 1.574

angle: value (degrees)
N1-C2-O3: 122.7
N1-C2-C4: 115.4
O3-C2-C4: 121.9
C2-C4-C5: 119.3
C2-C4-C8: 113.1
C5-C4-C8: 86.6
C4-C5-C6: 92.4
C5-C6-O7: 137.2
C5-C6-C8: 96.4
O7-C6-C8: 126.4
C6-C8-C4: 84.6